Reaction enthalpies from bond strengths, computed (gas phase, 298.15 K, bond dissociation enthalpies in kJ/mol, ±2 kJ/mol)

CC(=O)NCC(C)[N+](=O)[O-] + O → CC(=O)NCC(O)[N+](=O)[O-] + C; broken C-C in CC(=O)NCC(C)[N+](=O)[O-] 379, O-H in O 496; formed C-O in CC(=O)NCC(O)[N+](=O)[O-] 416, C-H in C 438; ΔH 875 - 854 = 21 kJ/mol